Bond lengths and angles (calculated, isolated molecules, atoms numbered as in the SMILES, hydrogens last)

**FCCC[C@@H]1CO1**

| bond | length (Å) |
| --- | --- |
| F1-C2 | 1.392 |
| C2-C3 | 1.507 |
| C3-C4 | 1.523 |
| C4-C5 | 1.498 |
| C5-C6 | 1.460 |
| C6-O7 | 1.432 |
| O7-C5 | 1.432 |

| angle | value (degrees) |
| --- | --- |
| F1-C2-C3 | 109.8 |
| C2-C3-C4 | 112.5 |
| C3-C4-C5 | 111.4 |
| C4-C5-C6 | 122.1 |
| C4-C5-O7 | 115.6 |
| C6-C5-O7 | 59.3 |
| C5-C6-O7 | 59.4 |
| C6-O7-C5 | 61.3 |

**FCCCS**

| bond | length (Å) |
| --- | --- |
| F1-C2 | 1.393 |
| C2-C3 | 1.507 |
| C3-C4 | 1.522 |
| C4-S5 | 1.816 |

| angle | value (degrees) |
| --- | --- |
| F1-C2-C3 | 109.6 |
| C2-C3-C4 | 113.4 |
| C3-C4-S5 | 114.6 |

**FCCCc1ccc(Cl)cc1**

| bond | length (Å) |
| --- | --- |
| F1-C2 | 1.394 |
| C2-C3 | 1.508 |
| C3-C4 | 1.532 |
| C4-C5 | 1.504 |
| C5:C6 | 1.394 |
| C6:C7 | 1.391 |
| C7:C8 | 1.387 |
| C8-Cl9 | 1.732 |
| C8:C10 | 1.389 |
| C10:C11 | 1.389 |
| C11:C5 | 1.395 |

| angle | value (degrees) |
| --- | --- |
| F1-C2-C3 | 109.6 |
| C2-C3-C4 | 113.0 |
| C3-C4-C5 | 112.5 |
| C4-C5-C6 | 121.1 |
| C4-C5-C11 | 120.5 |
| C6-C5-C11 | 118.3 |
| C5-C6-C7 | 121.2 |
| C6-C7-C8 | 119.1 |
| C7-C8-Cl9 | 119.6 |
| C7-C8-C10 | 121.0 |
| Cl9-C8-C10 | 119.4 |
| C8-C10-C11 | 119.0 |
| C10-C11-C5 | 121.3 |

**N#CCCB(O)O**

| bond | length (Å) |
| --- | --- |
| N1#C2 | 1.157 |
| C2-C3 | 1.463 |
| C3-C4 | 1.537 |
| C4-B5 | 1.585 |
| B5-O6 | 1.361 |
| B5-O7 | 1.361 |

| angle | value (degrees) |
| --- | --- |
| N1-C2-C3 | 175.5 |
| C2-C3-C4 | 111.4 |
| C3-C4-B5 | 116.4 |
| C4-B5-O6 | 116.9 |
| C4-B5-O7 | 125.2 |
| O6-B5-O7 | 117.9 |

**N#CCCC#N**

| bond | length (Å) |
| --- | --- |
| N1#C2 | 1.156 |
| C2-C3 | 1.462 |
| C3-C4 | 1.535 |
| C4-C5 | 1.462 |
| C5#N6 | 1.155 |

| angle | value (degrees) |
| --- | --- |
| N1-C2-C3 | 178.3 |
| C2-C3-C4 | 110.5 |
| C3-C4-C5 | 110.7 |
| C4-C5-N6 | 178.5 |

**N#CCCCCCO**

| bond | length (Å) |
| --- | --- |
| N1#C2 | 1.156 |
| C2-C3 | 1.464 |
| C3-C4 | 1.530 |
| C4-C5 | 1.520 |
| C5-C6 | 1.521 |
| C6-C7 | 1.512 |
| C7-O8 | 1.423 |

| angle | value (degrees) |
| --- | --- |
| N1-C2-C3 | 178.5 |
| C2-C3-C4 | 111.9 |
| C3-C4-C5 | 112.7 |
| C4-C5-C6 | 112.2 |
| C5-C6-C7 | 112.7 |
| C6-C7-O8 | 107.8 |